Enthalpies of homolysis (computed, isolated molecules, 298.15 K, ±0.02 eV):

NC(=O)CC=Cc1cccc(F)c1:

bond	radicals formed	enthalpy of homolysis (eV)
C-N	amino radical ([NH2]) + O=[C]CC=Cc1cccc(F)c1	4.303
C-C	N[C]=O + [CH2]C=Cc1cccc(F)c1	2.962
C-C	[CH2]C(N)=O + [CH]=Cc1cccc(F)c1	4.255
C-C	[CH]=CCC(N)=O + Fc1c[c]ccc1	5.097
C-F	NC(=O)CC=Cc1c[c]ccc1 + fluorine atom ([F])	5.484
N-H	[NH]C(=O)CC=Cc1cccc(F)c1 + hydrogen atom ([H])	4.888
C-H	NC(=O)[CH]C=Cc1cccc(F)c1 + hydrogen atom ([H])	3.461
C-H	NC(=O)C[C]=Cc1cccc(F)c1 + hydrogen atom ([H])	4.692
C-H	NC(=O)CC=[C]c1cccc(F)c1 + hydrogen atom ([H])	4.566
C-H	NC(=O)CC=Cc1[c]ccc(F)c1 + hydrogen atom ([H])	4.905
C-H	NC(=O)CC=Cc1c[c]cc(F)c1 + hydrogen atom ([H])	4.907
C-H	NC(=O)CC=Cc1cc[c]c(F)c1 + hydrogen atom ([H])	5.015
C-H	NC(=O)CC=Cc1[c]c(F)ccc1 + hydrogen atom ([H])	4.974

CC(C)CC(N)CCc1ccccc1:

bond	radicals formed	enthalpy of homolysis (eV)
C-C	methyl radical ([CH3]) + C[CH]CC(N)CCc1ccccc1	3.775
C-C	isopropyl radical (C[CH]C) + [CH2]C(N)CCc1ccccc1	3.780
C-C	[CH2]C(C)C + N[CH]CCc1ccccc1	3.548
C-N	CC(C)C[CH]CCc1ccccc1 + amino radical ([NH2])	3.664
C-C	CC(C)C[CH]N + [CH2]Cc1ccccc1	3.586
C-C	[CH2]C(N)CC(C)C + benzyl radical ([CH2]c1ccccc1)	3.368
C-C	[CH2]CC(N)CC(C)C + phenyl radical ([c]1ccccc1)	4.451
C-H	[CH2]C(C)CC(N)CCc1ccccc1 + hydrogen atom ([H])	4.422
C-H	C[C](C)CC(N)CCc1ccccc1 + hydrogen atom ([H])	4.157
C-H	CC(C)[CH]C(N)CCc1ccccc1 + hydrogen atom ([H])	4.333
C-H	CC(C)C[C](N)CCc1ccccc1 + hydrogen atom ([H])	3.940
N-H	CC(C)CC([NH])CCc1ccccc1 + hydrogen atom ([H])	4.333
C-H	CC(C)CC(N)[CH]Cc1ccccc1 + hydrogen atom ([H])	4.298
C-H	CC(C)CC(N)C[CH]c1ccccc1 + hydrogen atom ([H])	3.799
C-H	CC(C)CC(N)CCc1[c]cccc1 + hydrogen atom ([H])	4.842
C-H	CC(C)CC(N)CCc1c[c]ccc1 + hydrogen atom ([H])	4.842
C-H	CC(C)CC(N)CCc1cc[c]cc1 + hydrogen atom ([H])	4.862

CC1CCCC(O)N1:

bond	radicals formed	enthalpy of homolysis (eV)
C-C	methyl radical ([CH3]) + OC1CCC[CH]N1	3.638
C-O	CC1CCC[CH]N1 + hydroxyl radical ([OH])	4.059
C-H	[CH2]C1CCCC(O)N1 + hydrogen atom ([H])	4.459
C-H	C[C]1CCCC(O)N1 + hydrogen atom ([H])	3.963
C-H	CC1[CH]CCC(O)N1 + hydrogen atom ([H])	4.391
C-H	CC1C[CH]CC(O)N1 + hydrogen atom ([H])	4.295
C-H	CC1CC[CH]C(O)N1 + hydrogen atom ([H])	4.372
C-H	CC1CCC[C](O)N1 + hydrogen atom ([H])	4.031
O-H	CC1CCCC([O])N1 + hydrogen atom ([H])	4.607
N-H	CC1CCCC(O)[N]1 + hydrogen atom ([H])	4.139